Bonds broken and formed (calculated, isolated molecules, 298.15 K, bond dissociation enthalpies in kJ/mol, ±2 kJ/mol)

N=C(CCl)C(=O)O + chloromethane, CCl -> CN=C(CCl)C(=O)O + hydrogen chloride, Cl; broken N-H in N=C(CCl)C(=O)O 408.2, C-Cl in chloromethane, CCl 349.7; formed N-C in CN=C(CCl)C(=O)O 314.4, H-Cl in hydrogen chloride, Cl 431.1; ΔH 757.9 - 745.5 = 12.4 kJ/mol

N=C(CF)CC1CCC1 + ammonia, N -> N=C(N)CC1CCC1 + fluoromethane, CF; broken C-C in N=C(CF)CC1CCC1 371.3, N-H in ammonia, N 448.6; formed C-N in N=C(N)CC1CCC1 402.0, C-H in fluoromethane, CF 422.7; ΔH 819.9 - 824.7 = -4.8 kJ/mol

N=C(CN)C1CCC1 + hydrogen peroxide, OO -> NCC(=NO)C1CCC1 + water, O; broken N-H in N=C(CN)C1CCC1 382.2, O-O in hydrogen peroxide, OO 209.5; formed N-O in NCC(=NO)C1CCC1 254.8, H-O in water, O 496.4; ΔH 591.7 - 751.2 = -159.5 kJ/mol